# Proton affinities (calculated, isolated molecules, 298.15 K, ±2 kJ/mol)

## C1Cc2nnsc2CN1

{"ion_formed": "C1Cc2[nH+]nsc2CN1", "atom": "N", "proton_affinity_kj_per_mol": 901}
{"ion_formed": "C1Cc2nnsc2C[NH2+]1", "atom": "N", "proton_affinity_kj_per_mol": 894}
{"ion_formed": "C1Cc2n[nH+]sc2CN1", "atom": "N", "proton_affinity_kj_per_mol": 879}

## C1Cc2nonc2C1

{"ion_formed": "C1Cc2no[nH+]c2C1", "atom": "N", "proton_affinity_kj_per_mol": 826}